# Conformers (calculated, gas phase, atoms numbered as in the SMILES, hydrogens last, machine-learned potential, ±0.1 kcal/mol)

## CSc1c(C(=O)CP(C)C)ccc2c1[C@H](Br)[C@H](NN)[C@@H]1CCC[C@H]21

conformer: shape | energy above the lowest (kcal/mol)
- 1: C1-S2-C3-C4 77°; C3-C4-C5-O6 -105°; C4-C5-C7-P8 -158°; C5-C7-P8-C9 -61°; C15-C17-N18-N19 51° | 0.00
- 2: C1-S2-C3-C4 88°; C3-C4-C5-O6 -65°; C4-C5-C7-P8 -78°; C5-C7-P8-C9 -74°; C15-C17-N18-N19 172° | 0.39
- 3: C1-S2-C3-C4 -77°; C3-C4-C5-O6 116°; C4-C5-C7-P8 -109°; C5-C7-P8-C9 -64°; C15-C17-N18-N19 54° | 0.65
- 4: C1-S2-C3-C4 46°; C3-C4-C5-O6 -132°; C4-C5-C7-P8 80°; C5-C7-P8-C9 177°; C15-C17-N18-N19 175° | 1.91
- 5: C1-S2-C3-C4 85°; C3-C4-C5-O6 -67°; C4-C5-C7-P8 -85°; C5-C7-P8-C9 178°; C15-C17-N18-N19 160° | 3.02

## Nc1ccc([C@H]2O[C@@H]2C2CCC2)cc1

- 1: H15-N1-C2-C3 26°; C4-C5-C6-O7 -23°; O7-C8-C9-C10 -40° | 0.00
- 2: H15-N1-C2-C3 -27°; C4-C5-C6-O7 159°; O7-C8-C9-C10 86° | 0.84
- 3: H15-N1-C2-C3 -27°; C4-C5-C6-O7 -23°; O7-C8-C9-C10 -28° | 1.18
- 4: H15-N1-C2-C3 -156°; C4-C5-C6-O7 -22°; O7-C8-C9-C10 -176° | 1.50
- 5: H15-N1-C2-C3 158°; C4-C5-C6-O7 166°; O7-C8-C9-C10 -52° | 1.56

## CP(C)c1cnc(/C=N/O)nc1

- 1: C1-P2-C4-C5 -51°; N6-C7-C8-N9 0°; C8-N9-O10-H21 -180° | 0.00
- 2: C1-P2-C4-C5 -51°; N6-C7-C8-N9 180°; C8-N9-O10-H21 -180° | 0.11